Computed reaction thermochemistry (isolated molecules, 298.15 K, ±0.6 kcal/mol)

reaction	reaction enthalpy (kcal/mol)	Gibbs energy of reaction (kcal/mol)
O=CC1CCCCC1O + O ⇌ OC(O)C1CCCCC1O	-5.9	5.9
C=CC=C([SiH3])C=O + [H][H] ⇌ CCC=C([SiH3])C=O	-26.2	-18.0
CC#CC=CN(C)C + C=CC=C ⇌ CC#CC1CC=CCC1N(C)C	-29.8	-14.6
CC(=O)NC1CCNC1 + ClCl ⇌ CC(=O)NC1CNCC1Cl + Cl	-30.5	-29.8